Bond dissociation enthalpy by substituent, calculated (isolated molecules, 298.15 K, ±0.6 kcal/mol)

| substituent | molecule | product | bond dissociation enthalpy (kcal/mol) |
| --- | --- | --- | --- |
| ethyl | C=CCCC(C=C)CC | [CH]=C + [CH2]CC(C=C)CC | 100.2 |
| propynyl | C=CCCC(C#CC)C=C | [CH]=C + [CH2]CC(C#CC)C=C | 100.6 |
| cyclopropyl | C=CCCC(C=C)C1CC1 | [CH]=C + [CH2]CC(C=C)C1CC1 | 100.6 |
| dimethylphosphino | C=CCCC(C=C)P(C)C | [CH]=C + [CH2]CC(C=C)P(C)C | 100.8 |
| acetamido | C=CCCC(C=C)NC(C)=O | [CH]=C + [CH2]CC(C=C)NC(C)=O | 100.8 |
| cyanomethyl | C=CCCC(C=C)CC#N | [CH]=C + [CH2]CC(C=C)CC#N | 100.9 |
| trifluoromethyl | C=CCCC(C=C)C(F)(F)F | [CH]=C + [CH2]CC(C=C)C(F)(F)F | 101.1 |
| 4-methylphenyl | C=CCCC(C=C)c1ccc(C)cc1 | [CH]=C + [CH2]CC(C=C)c1ccc(C)cc1 | 101.1 |
| 4-fluorophenyl | C=CCCC(C=C)c1ccc(F)cc1 | [CH]=C + [CH2]CC(C=C)c1ccc(F)cc1 | 101.1 |
| phenyl | C=CCCC(C=C)c1ccccc1 | [CH]=C + [CH2]CC(C=C)c1ccccc1 | 101.2 |
| 4-pyridyl | C=CCCC(C=C)c1ccncc1 | [CH]=C + [CH2]CC(C=C)c1ccncc1 | 101.2 |
| acetoxy | C=CCCC(C=C)OC(C)=O | [CH]=C + [CH2]CC(C=C)OC(C)=O | 101.2 |